## Computed torsional profiles of BCC#N (isolated molecules, the rest relaxed at each angle, atoms numbered as in the SMILES, hydrogens last, machine-learned potential, ±0.1 kcal/mol)

H5-B1-C2-C3 angle (degrees),torsional energy (kcal/mol)
0,0.0
60,1.5
120,1.5
180,0.0
240,1.5
300,1.5